# Isomers (calculated, isolated molecules, 298.15 K)

## C8H11F3O2 (±2 kJ/mol)

isomer,ΔH relative to the lowest isomer listed (kJ/mol)
O=C(C[C@H](O)C1CC1)CC(F)(F)F,47
FC(F)(F)[C@H]1CO[C@@H]2CCCO[C@@H]21,0

## C11H17N5OS2 (±1.2 kJ/mol)

isomer,ΔH relative to the lowest isomer listed (kJ/mol)
CC[C@H]1C[C@]2(C(N)=O)C[C@@]2(CSc2nnns2)CN1,159
CC[C@H]1C[C@@]2(C(N)=O)C[C@]2(CSc2nnns2)CN1,157
CC[C@H]1C[C@]2(C(N)=O)C[C@]2(CSc2nnns2)CN1,10
CC[C@H]1C[C@@]2(C(N)=O)C[C@@]2(CSc2nnns2)CN1,0

## C11H12N4O2S (±3 kJ/mol)

isomer,ΔH relative to the lowest isomer listed (kJ/mol)
O=C(Nc1csnn1)[C@H]1C[C@@H]1OCc1ccc[nH]1,101
CSc1cccc(C(=O)Nc2coc(NN)n2)c1,0

## C14H22BrFN4OS (±1.3 kJ/mol)

isomer,ΔH relative to the lowest isomer listed (kJ/mol)
NC[C@H]1N[C@](F)(CCO)[C@H](N)CN1CSc1ccc(Br)cc1,22
NC[C@H]1N[C@](F)(CCO)[C@@H](N)CN1CSc1ccc(Br)cc1,21
NC[C@H]1N[C@@](F)(CCO)[C@@H](N)CN1CSc1ccc(Br)cc1,12
NC[C@H]1N[C@@](F)(CCO)[C@H](N)CN1CSc1ccc(Br)cc1,0

## C9H12FN3O4 (±1.1 kJ/mol)

isomer,ΔH relative to the lowest isomer listed (kJ/mol)
CC/C(=C\O)Oc1c(F)noc1C(=O)NCN,29
CC/C(=C/O)Oc1c(F)noc1C(=O)NCN,0

## C18H31N3OS (±1.4 kJ/mol)

isomer,ΔH relative to the lowest isomer listed (kJ/mol)
O=C(N[C@H]1CCCCCN1)[C@@H]1C[C@@]23CSCC[C@H]2CCC[C@@H]3N1,70
O=C(N[C@H]1CCCCCN1)[C@@H]1C[C@]23CSCC[C@@H]2CCC[C@H]3N1,62
O=C(N[C@H]1CCCCCN1)[C@H]1C[C@]23CSCC[C@H]2CCC[C@@H]3N1,8
O=C(N[C@H]1CCCCCN1)[C@@H]1C[C@]23CSCC[C@H]2CCC[C@@H]3N1,0